Conformers, calculated (isolated molecules, atoms numbered as in the SMILES, hydrogens last, machine-learned potential, ±0.004 eV)

COc1ccc2ccc(C(=O)O)nc2c1

{"conformer": "1", "shape": "C1-O2-C3-C4 180°; C8-C9-C10-O11 0°; C9-C10-O12-H23 0°; hydrogen bond O12-H···N13 1.97 Å", "energy_above_the_lowest_ev": 0.000}
{"conformer": "2", "shape": "C1-O2-C3-C4 -1°; C8-C9-C10-O11 0°; C9-C10-O12-H23 0°; hydrogen bond O12-H···N13 1.97 Å", "energy_above_the_lowest_ev": 0.095}
{"conformer": "3", "shape": "C1-O2-C3-C4 -179°; C8-C9-C10-O11 0°; C9-C10-O12-H23 -180°", "energy_above_the_lowest_ev": 0.171}

O=CCNC(=O)NCO

{"conformer": "1", "shape": "O1-C2-C3-N4 -3°; C2-C3-N4-C5 159°; C3-N4-C5-O6 8°; N4-C5-N7-C8 -171°; C5-N7-C8-O9 63°", "energy_above_the_lowest_ev": 0.000}
{"conformer": "2", "shape": "O1-C2-C3-N4 -169°; C2-C3-N4-C5 68°; C3-N4-C5-O6 -9°; N4-C5-N7-C8 171°; C5-N7-C8-O9 -63°", "energy_above_the_lowest_ev": 0.104}
{"conformer": "3", "shape": "O1-C2-C3-N4 -3°; C2-C3-N4-C5 157°; C3-N4-C5-O6 6°; N4-C5-N7-C8 -20°; C5-N7-C8-O9 76°; hydrogen bond N4-H···O9 2.23 Å", "energy_above_the_lowest_ev": 0.104}
{"conformer": "4", "shape": "O1-C2-C3-N4 5°; C2-C3-N4-C5 85°; C3-N4-C5-O6 14°; N4-C5-N7-C8 -14°; C5-N7-C8-O9 70°; hydrogen bond N4-H···O9 2.14 Å", "energy_above_the_lowest_ev": 0.107}
{"conformer": "5", "shape": "O1-C2-C3-N4 -15°; C2-C3-N4-C5 83°; C3-N4-C5-O6 150°; N4-C5-N7-C8 -176°; C5-N7-C8-O9 63°; hydrogen bond N7-H···O1 2.11 Å; hydrogen bond O9-H···O6 2.22 Å", "energy_above_the_lowest_ev": 0.139}

Nc1cccc(S[C@@](S)(Br)c2c(Br)ccc(Cl)c2OC(F)(F)F)c1

{"conformer": "1", "shape": "H25-N1-C2-C3 160°; C5-C6-S7-C8 130°; C6-S7-C8-S9 90°; S7-C8-S9-H30 42°; S7-C8-C11-C12 -46°", "energy_above_the_lowest_ev": 0.000}
{"conformer": "2", "shape": "H25-N1-C2-C3 161°; C5-C6-S7-C8 131°; C6-S7-C8-S9 98°; S7-C8-S9-H30 168°; S7-C8-C11-C12 -48°", "energy_above_the_lowest_ev": 0.043}
{"conformer": "3", "shape": "H25-N1-C2-C3 -157°; C5-C6-S7-C8 4°; C6-S7-C8-S9 65°; S7-C8-S9-H30 3°; S7-C8-C11-C12 174°", "energy_above_the_lowest_ev": 0.121}
{"conformer": "4", "shape": "H25-N1-C2-C3 158°; C5-C6-S7-C8 83°; C6-S7-C8-S9 71°; S7-C8-S9-H30 -61°; S7-C8-C11-C12 -61°", "energy_above_the_lowest_ev": 0.144}

C[C@@H](c1cncnn1)N(C)C

{"conformer": "1", "shape": "C1-C2-C3-C4 77°; C1-C2-N9-C10 51°", "energy_above_the_lowest_ev": 0.000}
{"conformer": "2", "shape": "C1-C2-C3-C4 -176°; C1-C2-N9-C10 -54°", "energy_above_the_lowest_ev": 0.032}
{"conformer": "3", "shape": "C1-C2-C3-C4 -138°; C1-C2-N9-C10 -65°", "energy_above_the_lowest_ev": 0.060}
{"conformer": "4", "shape": "C1-C2-C3-C4 -123°; C1-C2-N9-C10 179°", "energy_above_the_lowest_ev": 0.126}

Cc1ncccc1C#CN1COC[C@@H](S)[C@@H]1Br

{"conformer": "1", "shape": "C13-C14-S15-H29 54°", "energy_above_the_lowest_ev": 0.000}
{"conformer": "2", "shape": "C13-C14-S15-H29 53°", "energy_above_the_lowest_ev": 0.013}
{"conformer": "3", "shape": "C13-C14-S15-H29 -151°", "energy_above_the_lowest_ev": 0.080}
{"conformer": "4", "shape": "C13-C14-S15-H29 -150°", "energy_above_the_lowest_ev": 0.084}
{"conformer": "5", "shape": "C13-C14-S15-H29 -152°", "energy_above_the_lowest_ev": 0.096}

Cc1ncccc1C#CN1COC[C@@H](S)[C@H]1Br

{"conformer": "1", "shape": "C13-C14-S15-H29 66°", "energy_above_the_lowest_ev": 0.000}
{"conformer": "2", "shape": "C13-C14-S15-H29 67°", "energy_above_the_lowest_ev": 0.000}
{"conformer": "3", "shape": "C13-C14-S15-H29 -87°", "energy_above_the_lowest_ev": 0.051}
{"conformer": "4", "shape": "C13-C14-S15-H29 -86°", "energy_above_the_lowest_ev": 0.052}
{"conformer": "5", "shape": "C13-C14-S15-H29 -88°", "energy_above_the_lowest_ev": 0.053}